# Computed effects of one substituent (isolated molecules, 298.15 K, from a machine-learned potential, ±0.5 kcal/mol)

## Bond dissociation enthalpy

substituent,molecule,product,bond dissociation enthalpy (kcal/mol)
ethynyl,C#CCC(C)(OC)OC,C#CCC(C)(O[CH2])OC + [H],96.4
phenyl,COC(C)(Cc1ccccc1)OC,[CH2]OC(C)(Cc1ccccc1)OC + [H],95.9
allyl,C=CCCC(C)(OC)OC,[CH2]OC(C)(CCC=C)OC + [H],97.4
methoxycarbonyl,COC(=O)CC(C)(OC)OC,[CH2]OC(C)(CC(=O)OC)OC + [H],97.1
H,COC(C)(C)OC,[CH2]OC(C)(C)OC + [H],96.1
vinyl,C=CCC(C)(OC)OC,[CH2]OC(C)(CC=C)OC + [H],96.1
hydroxy,COC(C)(CO)OC,[CH2]OC(C)(CO)OC + [H],96.7

substituent,molecule,product,bond dissociation enthalpy (kcal/mol)
trimethylsilyl,C=CCCC(=N)OC[Si](C)(C)C,C=CCC[C]=N + C[Si](C)(C)C[O],88.1
dimethylamino,C=CCCC(=N)OCN(C)C,C=CCC[C]=N + CN(C)C[O],97.7
H,C=CCCC(=N)OC,C=CCC[C]=N + C[O],97.7
cyanomethyl,C=CCCC(=N)OCCC#N,C=CCC[C]=N + N#CCC[O],99.3
carboxy,C=CCCC(=N)OCC(=O)O,C=CCC[C]=N + [O]CC(=O)O,99.3
methoxy,C=CCCC(=N)OCOC,C=CCC[C]=N + COC[O],94.5

## Proton affinity

substituent,molecule,product,proton affinity (kcal/mol)
hydroxy,O=C(O)C(O)C(=O)CO,O=C(O)C([OH2+])C(=O)CO,186.3
cyano,N#CCC(=O)C(O)C(=O)O,N#CCC(=O)C([OH2+])C(=O)O,181.8
vinyl,C=CCC(=O)C(O)C(=O)O,C=CCC(=O)C([OH2+])C(=O)O,190.4
4-methylphenyl,Cc1ccc(CC(=O)C(O)C(=O)O)cc1,Cc1ccc(CC(=O)C([OH2+])C(=O)O)cc1,194.2
H,CC(=O)C(O)C(=O)O,CC(=O)C([OH2+])C(=O)O,189.3
4-fluorophenyl,O=C(O)C(O)C(=O)Cc1ccc(F)cc1,O=C(O)C([OH2+])C(=O)Cc1ccc(F)cc1,190.9